**Geometry, calculated (gas phase, Å, at the energy minimum)**

COC(=S)Cc1ccncc1, C8H9NOS:

20
COC(=S)Cc1ccncc1 C8H9NOS
C -0.09 -0.19 1.75
C 1.61 -2.19 1.08
H -0.73 -1.60 3.24
C 0.79 1.31 -0.09
H -3.27 1.12 -1.57
H -0.79 0.57 2.05
C -0.05 1.15 -1.33
S 0.54 0.86 -2.82
C -0.06 -1.41 2.41
H 2.28 -3.01 0.84
C -2.30 1.01 -2.05
N 0.77 -2.41 2.10
H -2.17 1.74 -2.84
O -1.34 1.23 -1.01
C 1.66 -1.01 0.36
H 1.80 1.58 -0.39
H -2.18 0.01 -2.46
C 0.79 0.02 0.69
H 0.36 2.11 0.52
H 2.36 -0.90 -0.46

Rotational constants (GHz): 1.863, 0.580, 0.508

COCC(=S)C(=O)O, C4H6O3S:

14
COCC(=S)C(=O)O C4H6O3S
C 0.38 -0.63 -0.53
H -1.10 1.66 1.87
S -0.08 -2.05 0.07
H 1.95 -2.29 -0.98
C -0.42 0.65 -0.46
O 2.04 0.60 -1.69
H -0.86 -0.09 2.05
O -1.63 0.54 0.21
H -2.50 0.58 2.03
H 0.22 1.43 -0.02
H -0.62 0.96 -1.48
C -1.50 0.68 1.62
O 2.43 -1.57 -1.41
C 1.70 -0.47 -1.27

Rotational constants (GHz): 2.762, 1.210, 0.897

COCC(=S)C(=O)OC, C5H8O3S:

17
COCC(=S)C(=O)OC C5H8O3S
H -2.90 -0.55 -0.05
C -0.47 -0.57 -0.97
H -2.62 -2.08 -0.91
C -2.38 -1.50 -0.02
H 0.76 0.19 1.72
O 0.66 1.70 0.29
O -0.96 -1.28 0.05
H 2.49 1.12 -0.50
C 1.42 1.07 -0.71
C 1.00 1.25 1.59
H -2.62 -2.05 0.88
H 2.06 1.41 1.79
H 1.20 1.59 -1.64
O -1.11 -0.13 -1.89
C 1.02 -0.38 -0.87
H 0.41 1.83 2.29
S 2.04 -1.61 -1.04

Rotational constants (GHz): 1.498, 1.183, 0.869

COCC(=S)C(N)=O, C4H7NO2S:

15
COCC(=S)C(N)=O C4H7NO2S
N -0.93 -2.68 1.39
C -1.04 -1.44 0.89
C 0.23 -0.85 0.30
H 1.95 2.69 -1.67
O 1.20 1.05 -0.78
C 1.00 2.35 -1.27
O -2.07 -0.79 0.87
C 0.02 0.53 -0.23
H -0.36 1.15 0.59
H -0.79 0.49 -0.98
H 0.24 2.37 -2.06
H -1.75 -3.11 1.79
H 0.69 3.03 -0.47
S 1.64 -1.64 0.26
H -0.05 -3.16 1.37

Rotational constants (GHz): 2.698, 1.140, 0.809

COCC(=S)CC#N, C5H7NOS:

15
COCC(=S)CC#N C5H7NOS
N 1.54 -2.16 0.92
H -0.75 0.03 1.25
H 1.80 2.29 0.39
C 0.90 -1.89 0.00
H 0.62 -0.90 -1.81
H 0.19 2.69 1.02
C -0.86 0.43 0.23
C -1.17 -0.74 -0.67
O 0.35 1.01 -0.19
H 1.10 1.32 1.71
H -0.29 -2.42 -1.65
C 0.88 1.87 0.79
S -2.68 -1.13 -1.09
C 0.04 -1.53 -1.13
H -1.69 1.14 0.23

Rotational constants (GHz): 2.073, 1.306, 0.880

COCC(=S)CC(C)=O, C6H10O2S:

19
COCC(=S)CC(C)=O C6H10O2S
C -0.95 1.36 0.59
H 1.89 -0.06 -2.45
H 0.22 -3.06 1.36
S -2.03 2.43 1.14
H -0.59 0.48 2.50
C -0.44 -1.06 1.03
H 0.16 -0.36 -2.75
C -0.24 0.38 1.47
H 0.67 -1.92 2.65
H 0.85 1.26 -3.02
C 0.55 -2.05 1.58
H -0.66 2.27 -1.32
C 0.89 0.37 -2.39
O -1.34 -1.38 0.29
H -1.39 0.65 -1.34
O 0.65 0.69 -1.04
H 1.52 -1.87 1.11
C -0.62 1.28 -0.87
H 0.84 0.60 1.46

Rotational constants (GHz): 1.479, 1.123, 0.738